## Tautomers, computed (gas phase, 298.15 K, machine-learned potential, ±0.02 eV)

| tautomer A | tautomer B | ΔH (A to B) (eV) | ΔG (A to B) (eV) | B at equilibrium (%) |
| --- | --- | --- | --- | --- |
| CC(CN(C)C)OC(=O)CB(O)O | CC(CN(C)C)OC(O)=CB(O)O | 0.884 | 0.883 | <1 |
| CC(CN(C)C)OC(=O)CCF | CC(CN(C)C)OC(O)=CCF | 0.840 | 0.882 | <1 |
| CC(CN)OC(=O)CP(C)C | CC(CN)OC(O)=CP(C)C | 0.916 | 0.912 | <1 |